**Conformers (calculated, gas phase, atoms numbered as in the SMILES, hydrogens last, ±0.1 kcal/mol)**

CC(=O)O[C@@H]1N[C@H]1C(F)F

conformer  shape                                                 energy above the lowest (kcal/mol)
1          C1-C2-O4-C5 180°; C2-O4-C5-N6 150°; N6-C7-C8-F9 -84°  0.00
2          C1-C2-O4-C5 177°; C2-O4-C5-N6 -90°; N6-C7-C8-F9 156°  0.15
3          C1-C2-O4-C5 177°; C2-O4-C5-N6 -90°; N6-C7-C8-F9 -78°  0.86
4          C1-C2-O4-C5 180°; C2-O4-C5-N6 173°; N6-C7-C8-F9 -84°  1.22
5          C1-C2-O4-C5 -180°; C2-O4-C5-N6 170°; N6-C7-C8-F9 39°  1.64

17
CC(=O)O[C@@H]1N[C@H]1C(F)F conformer 1, 0.00 kcal/mol
C -2.914 -0.172 -1.168
C -1.534 0.285 -0.811
O -1.192 1.419 -0.602
O -0.685 -0.768 -0.740
C 0.635 -0.423 -0.410
N 1.328 -1.457 0.305
C 0.993 -0.202 0.996
C 2.060 0.792 1.324
F 2.668 0.455 2.490
F 3.020 0.782 0.359
H -2.889 -0.705 -2.116
H -3.273 -0.864 -0.410
H -3.572 0.686 -1.236
H 1.145 0.134 -1.183
H 2.305 -1.469 0.034
H 0.225 -0.299 1.750
H 1.680 1.808 1.417

17
CC(=O)O[C@@H]1N[C@H]1C(F)F conformer 2, 0.15 kcal/mol
C 0.706 -1.258 2.909
C 1.035 -0.767 1.534
O 2.133 -0.631 1.071
O -0.101 -0.480 0.842
C 0.132 0.048 -0.432
N 0.233 1.489 -0.491
C -0.962 0.816 -1.030
C -1.185 0.763 -2.509
F -1.976 -0.296 -2.814
F -0.003 0.590 -3.159
H 0.224 -0.458 3.467
H 0.007 -2.089 2.849
H 1.617 -1.563 3.409
H 0.789 -0.547 -1.048
H 0.868 1.748 -1.238
H -1.860 0.974 -0.449
H -1.655 1.660 -2.909

17
CC(=O)O[C@@H]1N[C@H]1C(F)F conformer 3, 0.86 kcal/mol
C -0.301 -2.423 2.153
C -0.635 -1.692 0.892
O -1.349 -2.080 0.010
O -0.009 -0.483 0.856
C -0.218 0.223 -0.331
N 0.747 -0.027 -1.373
C 0.761 1.262 -0.661
C 0.285 2.484 -1.371
F 1.243 2.933 -2.222
F 0.049 3.476 -0.478
H 0.759 -2.669 2.151
H -0.492 -1.787 3.014
H -0.891 -3.330 2.210
H -1.260 0.342 -0.593
H 0.321 0.047 -2.291
H 1.616 1.410 -0.016
H -0.625 2.316 -1.949

17
CC(=O)O[C@@H]1N[C@H]1C(F)F conformer 4, 1.22 kcal/mol
C 1.922 2.121 1.234
C 0.873 1.566 0.323
O 0.642 1.917 -0.800
O 0.179 0.571 0.942
C -0.836 -0.013 0.164
N -1.466 -1.159 0.760
C -0.555 -1.348 -0.388
C -1.226 -1.828 -1.630
F -1.357 -3.179 -1.588
F -0.459 -1.537 -2.710
H 2.429 2.941 0.740
H 2.635 1.337 1.484
H 1.465 2.460 2.161
H -1.469 0.703 -0.338
H -0.995 -1.404 1.623
H 0.432 -1.753 -0.209
H -2.214 -1.394 -1.769

CC(=O)O[C@@H]1N[C@H]1CF

conformer  shape                                                  energy above the lowest (kcal/mol)
1          C1-C2-O4-C5 176°; C2-O4-C5-N6 -89°; N6-C7-C8-F9 40°    0.00
2          C1-C2-O4-C5 -179°; C2-O4-C5-N6 152°; N6-C7-C8-F9 37°   0.46
3          C1-C2-O4-C5 175°; C2-O4-C5-N6 -89°; N6-C7-C8-F9 159°   1.16
4          C1-C2-O4-C5 -180°; C2-O4-C5-N6 178°; N6-C7-C8-F9 163°  1.72
5          C1-C2-O4-C5 178°; C2-O4-C5-N6 156°; N6-C7-C8-F9 49°    2.34

17
CC(=O)O[C@@H]1N[C@H]1CF conformer 1, 0.00 kcal/mol
C -2.555 -1.069 1.698
C -1.456 -0.106 1.375
O -1.303 0.984 1.855
O -0.622 -0.627 0.438
C 0.385 0.253 0.014
N 0.029 1.097 -1.106
C 0.983 -0.010 -1.294
C 2.432 0.274 -1.547
F 2.851 1.335 -0.757
H -2.136 -2.036 1.966
H -3.152 -0.675 2.512
H -3.175 -1.209 0.815
H 0.970 0.676 0.816
H 0.523 1.980 -1.022
H 0.580 -0.830 -1.875
H 3.047 -0.591 -1.301
H 2.598 0.555 -2.587

17
CC(=O)O[C@@H]1N[C@H]1CF conformer 2, 0.46 kcal/mol
C -3.065 0.665 0.124
C -1.610 0.660 -0.231
O -0.956 1.620 -0.544
O -1.100 -0.589 -0.145
C 0.270 -0.675 -0.453
N 0.930 -1.759 0.229
C 1.269 -0.366 0.571
C 2.594 0.214 0.182
F 2.971 -0.272 -1.063
H -3.468 1.661 -0.014
H -3.600 -0.051 -0.496
H -3.182 0.354 1.161
H 0.493 -0.482 -1.492
H 1.639 -2.151 -0.382
H 0.913 -0.062 1.547
H 2.531 1.299 0.115
H 3.372 -0.069 0.891

17
CC(=O)O[C@@H]1N[C@H]1CF conformer 3, 1.16 kcal/mol
C -2.385 2.133 -0.539
C -1.315 1.480 0.278
O -0.897 1.866 1.335
O -0.845 0.366 -0.341
C 0.232 -0.235 0.320
N 1.534 0.262 -0.062
C 1.111 -1.095 -0.474
C 1.759 -2.274 0.177
F 0.958 -3.394 0.030
H -2.939 2.828 0.081
H -3.045 1.387 -0.973
H -1.911 2.677 -1.355
H 0.038 -0.460 1.359
H 2.167 0.232 0.731
H 0.916 -1.180 -1.533
H 2.724 -2.497 -0.279
H 1.898 -2.094 1.244

17
CC(=O)O[C@@H]1N[C@H]1CF conformer 4, 1.72 kcal/mol
C 2.287 -0.133 2.115
C 1.467 0.449 1.006
O 1.848 1.214 0.165
O 0.188 -0.007 1.070
C -0.671 0.474 0.063
N -2.006 -0.064 0.121
C -1.091 -0.487 -0.967
C -1.527 -0.045 -2.325
F -0.468 -0.139 -3.211
H 2.317 -1.216 2.015
H 1.829 0.098 3.074
H 3.291 0.272 2.069
H -0.563 1.529 -0.138
H -2.048 -0.781 0.836
H -0.653 -1.474 -0.898
H -2.332 -0.679 -2.697
H -1.868 0.989 -2.298

CC(=O)O[C@@H]1N[C@@H]1Cc1ccccc1

conformer  shape                                                                        energy above the lowest (kcal/mol)
1          C1-C2-O4-C5 177°; C2-O4-C5-N6 -88°; N6-C7-C8-C9 -162°; C7-C8-C9-C10 79°      0.00
2          C1-C2-O4-C5 -179°; C2-O4-C5-N6 156°; N6-C7-C8-C9 83°; C7-C8-C9-C10 -77°      0.70
3          C1-C2-O4-C5 -180°; C2-O4-C5-N6 179°; N6-C7-C8-C9 -167°; C7-C8-C9-C10 -141°   0.78
4          C1-C2-O4-C5 -178°; C2-O4-C5-N6 -179°; N6-C7-C8-C9 -162°; C7-C8-C9-C10 -150°  0.79